Bond strengths, computed (gas phase, 298.15 K, some bonds left out, machine-learned potential, ±0.02 eV)

CC(=O)OC(C[SiH3])=NO

bond: radicals formed; bond dissociation enthalpy (eV)
C-C: methyl radical ([CH3]) + O=[C]OC(C[SiH3])=NO; 4.085
C-O: CC([O])=O + ON=[C]C[SiH3]; 4.056
C-C: CC(=O)O[C]=NO + [CH2][SiH3]; 4.399
C-Si: [CH2]C(=NO)OC(C)=O + [SiH3]; 3.274
N-O: CC(=O)OC(=[N])C[SiH3] + hydroxyl radical ([OH]); 2.819
C-H: [CH2]C(=O)OC(C[SiH3])=NO + hydrogen atom ([H]); 4.275
C-H: CC(=O)OC([CH][SiH3])=NO + hydrogen atom ([H]); 3.804
Si-H: CC(=O)OC(C[SiH2])=NO + hydrogen atom ([H]); 4.029
O-H: CC(=O)OC(C[SiH3])=N[O] + hydrogen atom ([H]); 3.834

CCc1c[nH]c2cc(OC(C)=O)ccc12

C-C: methyl radical ([CH3]) + [CH2]c1c[nH]c2cc(OC(C)=O)ccc12; 3.334
C-C: ethyl radical ([CH2]C) + CC(=O)Oc1ccc2[c]c[nH]c2c1; 4.746
C-O: CCc1c[nH]c2c[c]ccc12 + CC([O])=O; 4.333
C-O: CCc1c[nH]c2cc([O])ccc12 + acetyl radical (C[C]=O); 3.089
C-C: CCc1c[nH]c2cc(O[C]=O)ccc12 + methyl radical ([CH3]); 4.010
C-H: [CH2]Cc1c[nH]c2cc(OC(C)=O)ccc12 + hydrogen atom ([H]); 4.397
C-H: C[CH]c1c[nH]c2cc(OC(C)=O)ccc12 + hydrogen atom ([H]); 3.766
C-H: CCc1[c][nH]c2cc(OC(C)=O)ccc12 + hydrogen atom ([H]); 5.161
N-H: CCC1=C[N]c2cc(OC(C)=O)ccc21 + hydrogen atom ([H]); 3.891
C-H: CCc1c[nH]c2[c]c(OC(C)=O)ccc12 + hydrogen atom ([H]); 4.934
C-H: [CH2]C(=O)Oc1ccc2c(CC)c[nH]c2c1 + hydrogen atom ([H]); 4.267
C-H: CCc1c[nH]c2cc(OC(C)=O)[c]cc12 + hydrogen atom ([H]); 4.982
C-H: CCc1c[nH]c2cc(OC(C)=O)c[c]c12 + hydrogen atom ([H]); 4.904

CC(=O)CC#C[N+](=O)[O-]

C-C: methyl radical ([CH3]) + O=[C]CC#C[N+](=O)[O-]; 3.758
C-C: acetyl radical (C[C]=O) + [CH2]C#C[N+](=O)[O-]; 3.068
C-C: [CH2]C(C)=O + [C]#C[N+](=O)[O-]; 5.275
C-H: [CH2]C(=O)CC#C[N+](=O)[O-] + hydrogen atom ([H]); 4.162
C-H: CC(=O)[CH]C#C[N+](=O)[O-] + hydrogen atom ([H]); 3.695
C-N: [C]#CCC(C)=O + O=[N+][O-]; 3.321

C#CC1CCCC(CN)N1

C-C: [C]#C + NCC1CCC[CH]N1; 5.069
C-C: C#CC1CCC[CH]N1 + [CH2]N; 3.394
C-N: C#CC1CCCC([CH2])N1 + amino radical ([NH2]); 3.816
C-H: [C]#CC1CCCC(CN)N1 + hydrogen atom ([H]); 5.706
C-H: C#C[C]1CCCC(CN)N1 + hydrogen atom ([H]); 3.510
C-H: C#CC1[CH]CCC(CN)N1 + hydrogen atom ([H]); 4.389
C-H: C#CC1C[CH]CC(CN)N1 + hydrogen atom ([H]); 4.312
C-H: C#CC1CC[CH]C(CN)N1 + hydrogen atom ([H]); 4.365
C-H: C#CC1CCC[C](CN)N1 + hydrogen atom ([H]); 3.957
C-H: C#CC1CCCC([CH]N)N1 + hydrogen atom ([H]); 4.063
N-H: C#CC1CCCC(C[NH])N1 + hydrogen atom ([H]); 4.344
N-H: C#CC1CCCC(CN)[N]1 + hydrogen atom ([H]); 4.206

CC(=O)Oc1cccc(C(=O)CS(C)(=O)=O)c1

C-C: methyl radical ([CH3]) + CS(=O)(=O)CC(=O)c1cccc(O[C]=O)c1; 4.086
C-O: acetyl radical (C[C]=O) + CS(=O)(=O)CC(=O)c1cccc([O])c1; 3.397
C-O: CC([O])=O + CS(=O)(=O)CC(=O)c1c[c]ccc1; 4.356
C-C: CC(=O)Oc1c[c]ccc1 + CS(=O)(=O)C[C]=O; 4.396
C-C: CC(=O)Oc1cccc([C]=O)c1 + [CH2]S(C)(=O)=O; 3.743
C-S: [CH2]C(=O)c1cccc(OC(C)=O)c1 + C[S](=O)=O; 2.826
C-S: CC(=O)Oc1cccc(C(=O)C[S](=O)=O)c1 + methyl radical ([CH3]); 3.214
C-H: [CH2]C(=O)Oc1cccc(C(=O)CS(C)(=O)=O)c1 + hydrogen atom ([H]); 4.274
C-H: CC(=O)Oc1[c]ccc(C(=O)CS(C)(=O)=O)c1 + hydrogen atom ([H]); 4.958
C-H: CC(=O)Oc1c[c]cc(C(=O)CS(C)(=O)=O)c1 + hydrogen atom ([H]); 4.911
C-H: CC(=O)Oc1cc[c]c(C(=O)CS(C)(=O)=O)c1 + hydrogen atom ([H]); 4.910
C-H: CC(=O)Oc1cccc(C(=O)[CH]S(C)(=O)=O)c1 + hydrogen atom ([H]); 4.304
C-H: [CH2]S(=O)(=O)CC(=O)c1cccc(OC(C)=O)c1 + hydrogen atom ([H]); 4.572
C-H: CC(=O)Oc1[c]c(C(=O)CS(C)(=O)=O)ccc1 + hydrogen atom ([H]); 4.875

N=CCCCO

C-C: [CH]=N + [CH2]CCO; 3.957
C-C: [CH2]C=N + [CH2]CO; 3.525
C-C: [CH2]CC=N + [CH2]O; 3.855
C-O: [CH2]CCC=N + hydroxyl radical ([OH]); 4.164
N-H: [N]=CCCCO + hydrogen atom ([H]); 3.952
C-H: N=[C]CCCO + hydrogen atom ([H]); 4.191
C-H: N=C[CH]CCO + hydrogen atom ([H]); 3.807
C-H: N=CC[CH]CO + hydrogen atom ([H]); 4.270
C-H: N=CCC[CH]O + hydrogen atom ([H]); 3.986
O-H: N=CCCC[O] + hydrogen atom ([H]); 4.572